Reaction enthalpies from bond strengths (computed, isolated molecules, 298.15 K, bond dissociation enthalpies in kJ/mol, machine-learned potential, ±2 kJ/mol):

CCC1C=CC1 + CCl → CC(C)C1C=CC1 + Cl: ΔH -39 kJ/mol
  broken: C-H in CCC1C=CC1 412, C-Cl in CCl 350
  formed: C-C in CC(C)C1C=CC1 370, H-Cl in Cl 431

CC#CC=CC=O + O → CO + C#CC=CC=O: ΔH 85 kJ/mol
  broken: C-C in CC#CC=CC=O 533, O-H in O 496
  formed: C-O in CO 384, C-H in C#CC=CC=O 560

CS(=O)(=O)c1nc([N+](=O)[O-])co1 + C → CS(C)(=O)=O + O=[N+]([O-])c1cocn1: ΔH -31 kJ/mol
  broken: S-C in CS(=O)(=O)c1nc([N+](=O)[O-])co1 337, C-H in C 438
  formed: S-C in CS(C)(=O)=O 302, C-H in O=[N+]([O-])c1cocn1 504

CC(=O)Oc1ncccc1C + CCl → C + CC(=O)Oc1ncccc1CCl: ΔH -7 kJ/mol
  broken: H-C in CC(=O)Oc1ncccc1C 380, C-Cl in CCl 350
  formed: H-C in C 438, C-Cl in CC(=O)Oc1ncccc1CCl 299